**Conformers, computed (gas phase, atoms numbered as in the SMILES, hydrogens last, from a machine-learned potential, ±0.4 kJ/mol)**

C=CO[C@@H](/C=C\CC#N)c1ccc(F)cc1:

conformer: shape | energy above the lowest (kJ/mol)
1: C1-C2-O3-C4 -1°; C2-O3-C4-C5 74°; O3-C4-C5-C6 177°; C5-C6-C7-C8 56°; O3-C4-C10-C11 112° | 0.00
2: C1-C2-O3-C4 4°; C2-O3-C4-C5 166°; O3-C4-C5-C6 -132°; C5-C6-C7-C8 133°; O3-C4-C10-C11 150° | 2.44
3: C1-C2-O3-C4 -6°; C2-O3-C4-C5 74°; O3-C4-C5-C6 25°; C5-C6-C7-C8 132°; O3-C4-C10-C11 -84° | 3.04
4: C1-C2-O3-C4 -4°; C2-O3-C4-C5 73°; O3-C4-C5-C6 48°; C5-C6-C7-C8 122°; O3-C4-C10-C11 55° | 3.41
5: C1-C2-O3-C4 -1°; C2-O3-C4-C5 75°; O3-C4-C5-C6 -144°; C5-C6-C7-C8 111°; O3-C4-C10-C11 134° | 3.99

CC(=O)N[C@@]12CCC[C@@H]1SCC2:

1: C1-C2-N4-C5 178°; C2-N4-C5-C6 -62° | 0.00
2: C1-C2-N4-C5 174°; C2-N4-C5-C6 62° | 1.58
3: C1-C2-N4-C5 172°; C2-N4-C5-C6 63° | 2.71
4: C1-C2-N4-C5 179°; C2-N4-C5-C6 68° | 4.79
5: C1-C2-N4-C5 180°; C2-N4-C5-C6 -177° | 7.28

CC(=O)N[C@@]12CCC[C@H]1SCC2:

1: C1-C2-N4-C5 172°; C2-N4-C5-C6 71° | 0.00
2: C1-C2-N4-C5 -16°; C2-N4-C5-C6 73° | 20.04

NC[C@@H]1OCC[C@@H](/N=N/c2c(F)cc(O)cc2OC(F)(F)F)S1:

1: H24-N1-C2-C3 -52°; N1-C2-C3-O4 63°; C6-C7-N8-N9 -127°; N8-N9-C10-C11 37°; C13-C14-O15-H35 179° | 0.00
2: H24-N1-C2-C3 -52°; N1-C2-C3-O4 62°; C6-C7-N8-N9 -121°; N8-N9-C10-C11 -33°; C13-C14-O15-H35 1° | 0.49
3: H24-N1-C2-C3 61°; N1-C2-C3-O4 -167°; C6-C7-N8-N9 -122°; N8-N9-C10-C11 -35°; C13-C14-O15-H35 -179°; C2 on C3 axial; N8 on C7 equatorial | 1.31
4: H24-N1-C2-C3 -66°; N1-C2-C3-O4 -53°; C6-C7-N8-N9 -121°; N8-N9-C10-C11 142°; C13-C14-O15-H35 180°; C2 on C3 axial; N8 on C7 equatorial | 1.59
5: H24-N1-C2-C3 50°; N1-C2-C3-O4 -53°; C6-C7-N8-N9 -129°; N8-N9-C10-C11 41°; C13-C14-O15-H35 179°; C2 on C3 axial; N8 on C7 equatorial | 3.85

CC[C@@H]1CC[C@@H](C(C)C)CN1:

1: C1-C2-C3-C4 -175°; C5-C6-C7-C8 -180°; C2 on C3 equatorial; C7 on C6 equatorial | 0.00
2: C1-C2-C3-C4 -175°; C5-C6-C7-C8 -65°; C2 on C3 equatorial; C7 on C6 equatorial | 1.89
3: C1-C2-C3-C4 -175°; C5-C6-C7-C8 -168°; C2 on C3 equatorial; C7 on C6 equatorial | 2.10
4: C1-C2-C3-C4 59°; C5-C6-C7-C8 58°; C2 on C3 equatorial; C7 on C6 equatorial | 5.35
5: C1-C2-C3-C4 -57°; C5-C6-C7-C8 -56° | 26.75

CC(=O)O[C@@H]1CC(=O)N(C(N)=O)C1:

1: C1-C2-O4-C5 -180°; C2-O4-C5-C6 -169°; C7-N9-C10-N11 -5°; N9-C10-N11-H20 177°; hydrogen bond N11-H···O8 1.92 Å | 0.00
2: C1-C2-O4-C5 -179°; C2-O4-C5-C6 -75°; C7-N9-C10-N11 6°; N9-C10-N11-H20 -5°; hydrogen bond N11-H···O8 1.92 Å | 3.87
3: C1-C2-O4-C5 180°; C2-O4-C5-C6 -171°; C7-N9-C10-N11 7°; N9-C10-N11-H20 -177°; hydrogen bond N11-H···O8 1.92 Å | 4.86
4: C1-C2-O4-C5 180°; C2-O4-C5-C6 59°; C7-N9-C10-N11 6°; N9-C10-N11-H20 -8°; hydrogen bond N11-H···O8 1.91 Å | 10.50